Enthalpies of isomers (calculated, gas phase, 298.15 K)

C4H5FO3S (±0.4 kcal/mol):

isomer           relative enthalpy (kcal/mol)
O=C(CF)OC(=O)CS  9.5
O=C(O)CSC(=O)CF  0.0

C8H15N3O (±0.5 kcal/mol):

isomer                       relative enthalpy (kcal/mol)
NC(=O)N1CCN(C2CC2)CC1        18.3
CC(C)(C)[C@@H](N)C(=O)NCC#N  0.6
CC(C)(C)CNC(=O)[C@@H](N)C#N  0.0

C11H10FN3O4 (±0.8 kcal/mol):

isomer                                 relative enthalpy (kcal/mol)
COC(=O)O[C@@H](c1ccc(F)c(C)c1)c1nnon1  31.6
Nc1cc(C(=O)c2nnc(F)o2)c(O)cc1CCO       0.0

C10H18BNO3S (±0.3 kcal/mol):

isomer                                    relative enthalpy (kcal/mol)
CC(=O)OB(O)[C@@H]1CCS[C@H]2CCCN[C@H]21    2.5
CC(=O)OB(O)[C@@H]1CCS[C@@H]2CCCN[C@H]21   1.6
CC(=O)OB(O)[C@@H]1CCS[C@@H]2CCCN[C@@H]21  0.1
CC(=O)OB(O)[C@@H]1CCS[C@H]2CCCN[C@@H]21   0.0

C17H34N2O (±0.9 kcal/mol):

isomer                                              relative enthalpy (kcal/mol)
CNCC[C@@H]1CCCC[C@@H](CO[C@H]2CCCCN2)CC1            27.5
CC[C@H]1CC[C@@H](N[C@@H]2CCCC[C@H]2C[C@H](O)NC)CC1  0.0

C5H11N3O (±0.19 kcal/mol):

isomer           relative enthalpy (kcal/mol)
CC(=O)NC/C=N\CN  5.8
CC(=O)NC/C=N/CN  0.0

C7H10O6S (±0.2 kcal/mol):

isomer                         relative enthalpy (kcal/mol)
CS(=O)(=O)COC(=O)/C=C/CC(=O)O  2.1
CS(=O)(=O)COC(=O)/C=C\CC(=O)O  0.0

C8H18NOP (±0.2 kcal/mol):

isomer                     relative enthalpy (kcal/mol)
CN[C@@H]1COCC[C@@H]1P(C)C  0.2
CN[C@@H]1COCC[C@H]1P(C)C   0.0